**Enthalpies of homolysis, computed (gas phase, 298.15 K, ±3 kJ/mol)**

C#CNCC1(C)CCCC1NN:

{"bond": "C-N", "radicals_formed": "[C]#C + CC1(C[NH])CCCC1NN", "enthalpy_of_homolysis_kj_per_mol": 500}
{"bond": "C-N", "radicals_formed": "C#C[NH] + [CH2]C1(C)CCCC1NN", "enthalpy_of_homolysis_kj_per_mol": 298}
{"bond": "C-C", "radicals_formed": "C#CN[CH2] + C[C]1CCCC1NN", "enthalpy_of_homolysis_kj_per_mol": 336}
{"bond": "C-C", "radicals_formed": "C#CNC[C]1CCCC1NN + [CH3]", "enthalpy_of_homolysis_kj_per_mol": 361}
{"bond": "C-N", "radicals_formed": "C#CNCC1(C)[CH]CCC1 + [NH]N", "enthalpy_of_homolysis_kj_per_mol": 276}
{"bond": "N-N", "radicals_formed": "C#CNCC1(C)CCCC1[NH] + [NH2]", "enthalpy_of_homolysis_kj_per_mol": 268}
{"bond": "C-H", "radicals_formed": "[C]#CNCC1(C)CCCC1NN + [H]", "enthalpy_of_homolysis_kj_per_mol": 468}
{"bond": "N-H", "radicals_formed": "C#C[N]CC1(C)CCCC1NN + [H]", "enthalpy_of_homolysis_kj_per_mol": 356}
{"bond": "C-H", "radicals_formed": "C#CN[CH]C1(C)CCCC1NN + [H]", "enthalpy_of_homolysis_kj_per_mol": 386}
{"bond": "C-H", "radicals_formed": "C#CNCC1([CH2])CCCC1NN + [H]", "enthalpy_of_homolysis_kj_per_mol": 426}
{"bond": "C-H", "radicals_formed": "C#CNCC1(C)[CH]CCC1NN + [H]", "enthalpy_of_homolysis_kj_per_mol": 406}
{"bond": "C-H", "radicals_formed": "C#CNCC1(C)C[CH]CC1NN + [H]", "enthalpy_of_homolysis_kj_per_mol": 404}
{"bond": "C-H", "radicals_formed": "C#CNCC1(C)CC[CH]C1NN + [H]", "enthalpy_of_homolysis_kj_per_mol": 405}
{"bond": "C-H", "radicals_formed": "C#CNCC1(C)CCC[C]1NN + [H]", "enthalpy_of_homolysis_kj_per_mol": 379}
{"bond": "N-H", "radicals_formed": "C#CNCC1(C)CCCC1[N]N + [H]", "enthalpy_of_homolysis_kj_per_mol": 332}
{"bond": "N-H", "radicals_formed": "C#CNCC1(C)CCCC1N[NH] + [H]", "enthalpy_of_homolysis_kj_per_mol": 333}

C#CNCSc1nc(Sc2cc(C=NO)ncn2)n(C=O)n1:

{"bond": "C-N", "radicals_formed": "[C]#C + [NH]CSc1nc(Sc2cc(C=NO)ncn2)n(C=O)n1", "enthalpy_of_homolysis_kj_per_mol": 489}
{"bond": "C-N", "radicals_formed": "C#C[NH] + [CH2]Sc1nc(Sc2cc(C=NO)ncn2)n(C=O)n1", "enthalpy_of_homolysis_kj_per_mol": 274}
{"bond": "C-S", "radicals_formed": "C#CN[CH2] + O=Cn1nc([S])nc1Sc1cc(C=NO)ncn1", "enthalpy_of_homolysis_kj_per_mol": 289}
{"bond": "C-S", "radicals_formed": "C#CNC[S] + O=Cn1n[c]nc1Sc1cc(C=NO)ncn1", "enthalpy_of_homolysis_kj_per_mol": 407}
{"bond": "C-S", "radicals_formed": "C#CNCSc1n[c]n(C=O)n1 + ON=Cc1cc([S])ncn1", "enthalpy_of_homolysis_kj_per_mol": 391}
{"bond": "C-S", "radicals_formed": "C#CNCSc1nc([S])n(C=O)n1 + ON=Cc1c[c]ncn1", "enthalpy_of_homolysis_kj_per_mol": 336}
{"bond": "C-C", "radicals_formed": "C#CNCSc1nc(Sc2c[c]ncn2)n(C=O)n1 + [CH]=NO", "enthalpy_of_homolysis_kj_per_mol": 453}
{"bond": "N-O", "radicals_formed": "C#CNCSc1nc(Sc2cc(C=[N])ncn2)n(C=O)n1 + [OH]", "enthalpy_of_homolysis_kj_per_mol": 268}
{"bond": "C-N", "radicals_formed": "C#CNCSC1=N[N]C(Sc2cc(C=NO)ncn2)=N1 + [CH]=O", "enthalpy_of_homolysis_kj_per_mol": 339}
{"bond": "C-H", "radicals_formed": "[C]#CNCSc1nc(Sc2cc(C=NO)ncn2)n(C=O)n1 + [H]", "enthalpy_of_homolysis_kj_per_mol": 492}
{"bond": "N-H", "radicals_formed": "C#C[N]CSc1nc(Sc2cc(C=NO)ncn2)n(C=O)n1 + [H]", "enthalpy_of_homolysis_kj_per_mol": 367}
{"bond": "C-H", "radicals_formed": "C#CN[CH]Sc1nc(Sc2cc(C=NO)ncn2)n(C=O)n1 + [H]", "enthalpy_of_homolysis_kj_per_mol": 375}
{"bond": "C-H", "radicals_formed": "C#CNCSc1nc(Sc2[c]c(C=NO)ncn2)n(C=O)n1 + [H]", "enthalpy_of_homolysis_kj_per_mol": 475}
{"bond": "C-H", "radicals_formed": "C#CNCSc1nc(Sc2cc([C]=NO)ncn2)n(C=O)n1 + [H]", "enthalpy_of_homolysis_kj_per_mol": 450}
{"bond": "O-H", "radicals_formed": "C#CNCSc1nc(Sc2cc(C=N[O])ncn2)n(C=O)n1 + [H]", "enthalpy_of_homolysis_kj_per_mol": 350}
{"bond": "C-H", "radicals_formed": "C#CNCSc1nc(Sc2cc(C=NO)n[c]n2)n(C=O)n1 + [H]", "enthalpy_of_homolysis_kj_per_mol": 458}
{"bond": "C-H", "radicals_formed": "C#CNCSc1nc(Sc2cc(C=NO)ncn2)n([C]=O)n1 + [H]", "enthalpy_of_homolysis_kj_per_mol": 413}

C#CNS(=O)(=O)C1CCCc2cccnc21:

{"bond": "C-N", "radicals_formed": "[C]#C + [NH]S(=O)(=O)C1CCCc2cccnc21", "enthalpy_of_homolysis_kj_per_mol": 497}
{"bond": "N-S", "radicals_formed": "C#C[NH] + O=[S](=O)C1CCCc2cccnc21", "enthalpy_of_homolysis_kj_per_mol": 233}
{"bond": "C-S", "radicals_formed": "C#CN[S](=O)=O + [CH]1CCCc2cccnc21", "enthalpy_of_homolysis_kj_per_mol": 271}
{"bond": "C-H", "radicals_formed": "[C]#CNS(=O)(=O)C1CCCc2cccnc21 + [H]", "enthalpy_of_homolysis_kj_per_mol": 515}
{"bond": "N-H", "radicals_formed": "C#C[N]S(=O)(=O)C1CCCc2cccnc21 + [H]", "enthalpy_of_homolysis_kj_per_mol": 380}
{"bond": "C-H", "radicals_formed": "C#CNS(=O)(=O)[C]1CCCc2cccnc21 + [H]", "enthalpy_of_homolysis_kj_per_mol": 369}
{"bond": "C-H", "radicals_formed": "C#CNS(=O)(=O)C1[CH]CCc2cccnc21 + [H]", "enthalpy_of_homolysis_kj_per_mol": 409}
{"bond": "C-H", "radicals_formed": "C#CNS(=O)(=O)C1C[CH]Cc2cccnc21 + [H]", "enthalpy_of_homolysis_kj_per_mol": 415}
{"bond": "C-H", "radicals_formed": "C#CNS(=O)(=O)C1CC[CH]c2cccnc21 + [H]", "enthalpy_of_homolysis_kj_per_mol": 362}
{"bond": "C-H", "radicals_formed": "C#CNS(=O)(=O)C1CCCc2[c]ccnc21 + [H]", "enthalpy_of_homolysis_kj_per_mol": 469}
{"bond": "C-H", "radicals_formed": "C#CNS(=O)(=O)C1CCCc2c[c]cnc21 + [H]", "enthalpy_of_homolysis_kj_per_mol": 476}
{"bond": "C-H", "radicals_formed": "C#CNS(=O)(=O)C1CCCc2cc[c]nc21 + [H]", "enthalpy_of_homolysis_kj_per_mol": 453}

C#CNc1c[nH]nc1C(B(O)O)c1nnsn1:

{"bond": "C-N", "radicals_formed": "[C]#C + [NH]c1c[nH]nc1C(B(O)O)c1nnsn1", "enthalpy_of_homolysis_kj_per_mol": 447}
{"bond": "C-N", "radicals_formed": "C#C[NH] + OB(O)C(c1[c]c[nH]n1)c1nnsn1", "enthalpy_of_homolysis_kj_per_mol": 390}
{"bond": "C-C", "radicals_formed": "C#CNc1[c]n[nH]c1 + OB(O)[CH]c1nnsn1", "enthalpy_of_homolysis_kj_per_mol": 442}
{"bond": "C-B", "radicals_formed": "C#CNc1c[nH]nc1[CH]c1nnsn1 + O[B]O", "enthalpy_of_homolysis_kj_per_mol": 370}
{"bond": "B-O", "radicals_formed": "C#CNc1c[nH]nc1C([B]O)c1nnsn1 + [OH]", "enthalpy_of_homolysis_kj_per_mol": 644}
{"bond": "C-C", "radicals_formed": "C#CNc1c[nH]nc1[CH]B(O)O + [c]1nnsn1", "enthalpy_of_homolysis_kj_per_mol": 403}
{"bond": "C-H", "radicals_formed": "[C]#CNc1c[nH]nc1C(B(O)O)c1nnsn1 + [H]", "enthalpy_of_homolysis_kj_per_mol": 485}
{"bond": "N-H", "radicals_formed": "C#C[N]c1c[nH]nc1C(B(O)O)c1nnsn1 + [H]", "enthalpy_of_homolysis_kj_per_mol": 345}
{"bond": "C-H", "radicals_formed": "C#CNc1[c][nH]nc1C(B(O)O)c1nnsn1 + [H]", "enthalpy_of_homolysis_kj_per_mol": 509}
{"bond": "N-H", "radicals_formed": "C#CNC1=C[N]N=C1C(B(O)O)c1nnsn1 + [H]", "enthalpy_of_homolysis_kj_per_mol": 384}
{"bond": "C-H", "radicals_formed": "C#CNc1c[nH]nc1[C](B(O)O)c1nnsn1 + [H]", "enthalpy_of_homolysis_kj_per_mol": 351}
{"bond": "O-H", "radicals_formed": "C#CNc1c[nH]nc1C(B([O])O)c1nnsn1 + [H]", "enthalpy_of_homolysis_kj_per_mol": 503}

C#CNc1ccc(C#CC=C)cc1OC1CSCCCC(N)C1:

{"bond": "C-N", "radicals_formed": "[C]#C + C=CC#Cc1ccc([NH])c(OC2CSCCCC(N)C2)c1", "enthalpy_of_homolysis_kj_per_mol": 448}
{"bond": "C-N", "radicals_formed": "C#C[NH] + C=CC#Cc1cc[c]c(OC2CSCCCC(N)C2)c1", "enthalpy_of_homolysis_kj_per_mol": 383}
{"bond": "C-C", "radicals_formed": "C#CNc1cc[c]cc1OC1CSCCCC(N)C1 + [C]#CC=C", "enthalpy_of_homolysis_kj_per_mol": 586}
{"bond": "C-C", "radicals_formed": "[C]#Cc1ccc(NC#C)c(OC2CSCCCC(N)C2)c1 + [CH]=C", "enthalpy_of_homolysis_kj_per_mol": 546}
{"bond": "C-O", "radicals_formed": "C#CNc1[c]cc(C#CC=C)cc1 + NC1CCCSCC([O])C1", "enthalpy_of_homolysis_kj_per_mol": 443}
{"bond": "C-O", "radicals_formed": "C#CNc1ccc(C#CC=C)cc1[O] + NC1C[CH]CSCCC1", "enthalpy_of_homolysis_kj_per_mol": 246}
{"bond": "C-N", "radicals_formed": "C#CNc1ccc(C#CC=C)cc1OC1C[CH]CCCSC1 + [NH2]", "enthalpy_of_homolysis_kj_per_mol": 352}
{"bond": "C-H", "radicals_formed": "[C]#CNc1ccc(C#CC=C)cc1OC1CSCCCC(N)C1 + [H]", "enthalpy_of_homolysis_kj_per_mol": 476}
{"bond": "N-H", "radicals_formed": "C#C[N]c1ccc(C#CC=C)cc1OC1CSCCCC(N)C1 + [H]", "enthalpy_of_homolysis_kj_per_mol": 354}
{"bond": "C-H", "radicals_formed": "C#CNc1[c]cc(C#CC=C)cc1OC1CSCCCC(N)C1 + [H]", "enthalpy_of_homolysis_kj_per_mol": 479}
{"bond": "C-H", "radicals_formed": "C#CNc1c[c]c(C#CC=C)cc1OC1CSCCCC(N)C1 + [H]", "enthalpy_of_homolysis_kj_per_mol": 478}
{"bond": "C-H", "radicals_formed": "C#CNc1ccc(C#C[C]=C)cc1OC1CSCCCC(N)C1 + [H]", "enthalpy_of_homolysis_kj_per_mol": 413}
{"bond": "C-H", "radicals_formed": "[CH]=CC#Cc1ccc(NC#C)c(OC2CSCCCC(N)C2)c1 + [H]", "enthalpy_of_homolysis_kj_per_mol": 477}
{"bond": "C-H", "radicals_formed": "C#CNc1ccc(C#CC=C)[c]c1OC1CSCCCC(N)C1 + [H]", "enthalpy_of_homolysis_kj_per_mol": 480}
{"bond": "C-H", "radicals_formed": "C#CNc1ccc(C#CC=C)cc1O[C]1CSCCCC(N)C1 + [H]", "enthalpy_of_homolysis_kj_per_mol": 402}
{"bond": "C-H", "radicals_formed": "C#CNc1ccc(C#CC=C)cc1OC1[CH]SCCCC(N)C1 + [H]", "enthalpy_of_homolysis_kj_per_mol": 393}
{"bond": "C-H", "radicals_formed": "C#CNc1ccc(C#CC=C)cc1OC1CS[CH]CCC(N)C1 + [H]", "enthalpy_of_homolysis_kj_per_mol": 376}
{"bond": "C-H", "radicals_formed": "C#CNc1ccc(C#CC=C)cc1OC1CSC[CH]CC(N)C1 + [H]", "enthalpy_of_homolysis_kj_per_mol": 397}
{"bond": "C-H", "radicals_formed": "C#CNc1ccc(C#CC=C)cc1OC1CSCC[CH]C(N)C1 + [H]", "enthalpy_of_homolysis_kj_per_mol": 412}
{"bond": "C-H", "radicals_formed": "C#CNc1ccc(C#CC=C)cc1OC1CSCCC[C](N)C1 + [H]", "enthalpy_of_homolysis_kj_per_mol": 377}
{"bond": "N-H", "radicals_formed": "C#CNc1ccc(C#CC=C)cc1OC1CSCCCC([NH])C1 + [H]", "enthalpy_of_homolysis_kj_per_mol": 428}
{"bond": "C-H", "radicals_formed": "C#CNc1ccc(C#CC=C)cc1OC1[CH]C(N)CCCSC1 + [H]", "enthalpy_of_homolysis_kj_per_mol": 409}

C#CNc1cccc(C(N)=O)c1C=C:

{"bond": "C-N", "radicals_formed": "[C]#C + C=Cc1c([NH])cccc1C(N)=O", "enthalpy_of_homolysis_kj_per_mol": 451}
{"bond": "C-N", "radicals_formed": "C#C[NH] + C=Cc1[c]cccc1C(N)=O", "enthalpy_of_homolysis_kj_per_mol": 358}
{"bond": "C-C", "radicals_formed": "C#CNc1ccc[c]c1C=C + N[C]=O", "enthalpy_of_homolysis_kj_per_mol": 414}
{"bond": "C-N", "radicals_formed": "C#CNc1cccc([C]=O)c1C=C + [NH2]", "enthalpy_of_homolysis_kj_per_mol": 406}
{"bond": "C-C", "radicals_formed": "C#CNc1[c]c(C(N)=O)ccc1 + [CH]=C", "enthalpy_of_homolysis_kj_per_mol": 473}
{"bond": "C-H", "radicals_formed": "[C]#CNc1cccc(C(N)=O)c1C=C + [H]", "enthalpy_of_homolysis_kj_per_mol": 486}
{"bond": "N-H", "radicals_formed": "C#C[N]c1cccc(C(N)=O)c1C=C + [H]", "enthalpy_of_homolysis_kj_per_mol": 345}
{"bond": "C-H", "radicals_formed": "C#CNc1[c]ccc(C(N)=O)c1C=C + [H]", "enthalpy_of_homolysis_kj_per_mol": 479}
{"bond": "C-H", "radicals_formed": "C#CNc1c[c]cc(C(N)=O)c1C=C + [H]", "enthalpy_of_homolysis_kj_per_mol": 472}
{"bond": "C-H", "radicals_formed": "C#CNc1cc[c]c(C(N)=O)c1C=C + [H]", "enthalpy_of_homolysis_kj_per_mol": 470}
{"bond": "N-H", "radicals_formed": "C#CNc1cccc(C([NH])=O)c1C=C + [H]", "enthalpy_of_homolysis_kj_per_mol": 464}
{"bond": "C-H", "radicals_formed": "C#CNc1cccc(C(N)=O)c1[C]=C + [H]", "enthalpy_of_homolysis_kj_per_mol": 416}
{"bond": "C-H", "radicals_formed": "[CH]=Cc1c(NC#C)cccc1C(N)=O + [H]", "enthalpy_of_homolysis_kj_per_mol": 454}